A relaxed molecule, calculated positions (Å). Atoms in no particular order

atom,x (Å),y (Å),z (Å)
C1,1.262,0.662,-2.309
H2,0.105,2.188,-0.707
H3,-0.501,-0.719,-3.545
H4,-0.946,-1.692,3.719
O5,-1.264,0.785,0.014
C6,-0.418,-1.109,2.977
H7,-1.902,-0.025,-2.703
O8,-0.919,-1.607,-1.806
H9,-2.204,-0.616,1.872
H10,1.462,0.972,0.311
C11,0.962,-0.953,3.059
C12,0.921,0.403,1.051
H13,1.554,-0.103,-3.041
C14,-1.130,-0.516,1.946
C15,-0.457,0.241,0.988
C16,-0.660,1.496,-1.049
C17,1.620,-0.200,2.097
H18,-1.287,-1.389,-0.945
H19,2.692,-0.077,2.145
H20,-1.487,2.040,-1.501
O21,2.049,1.455,-1.839
C22,-0.898,-0.434,-2.574
N23,-0.071,0.613,-2.021
H24,1.517,-1.417,3.861

Bonds of each atom but hydrogen, with their lengths:
C1: H13 1.098, O21 1.212, N23 1.365
O5: C15 1.377, C16 1.414
C6: H4 1.081, C11 1.391, C14 1.386
O8: H18 0.961, C22 1.402
C11: C6 1.391, C17 1.388, H24 1.080
C12: H10 1.079, C15 1.389, C17 1.395
C14: C6 1.386, H9 1.081, C15 1.394
C15: O5 1.377, C12 1.389, C14 1.394
C16: H2 1.087, O5 1.414, H20 1.088, N23 1.439
C17: C11 1.388, C12 1.395, H19 1.080
O21: C1 1.212
C22: H3 1.087, H7 1.092, O8 1.402, N23 1.444
N23: C1 1.365, C16 1.439, C22 1.444

Double bond: C1=O21
Aromatic bonds: C6:C11, C6:C14, C11:C17, C12:C15, C12:C17, C14:C15

SMILES: O=CN(CO)COc1ccccc1

Atoms in the order of the SMILES: O21, C1, N23, C22, O8, C16, O5, C15, C14, C6, C11, C17, C12